# Isomers of C10H9F3N2O (computed, gas phase, 298.15 K, ±0.3 kcal/mol)

isomer	ΔH relative to the lowest isomer listed (kcal/mol)
N/C=N/C(=O)Cc1ccc(C(F)(F)F)cc1	1.3
N/C=N\C(=O)Cc1ccc(C(F)(F)F)cc1	0.0